# Calculated bond dissociation enthalpies (gas phase, 298.15 K, from a machine-learned potential, ±0.02 eV)

## CSCNC(=O)OCCO

bond: radicals formed | bond dissociation enthalpy (eV)
C-S: methyl radical, [CH3] + O=C(NC[S])OCCO | 3.272
C-S: C[S] + [CH2]NC(=O)OCCO | 2.958
C-N: [CH2]SC + [NH]C(=O)OCCO | 3.932
C-N: CSC[NH] + O=[C]OCCO | 4.466
C-O: CSCN[C]=O + [O]CCO | 4.349
C-O: CSCNC([O])=O + [CH2]CO | 3.977
C-C: [CH2]OC(=O)NCSC + [CH2]O | 3.821
C-O: [CH2]COC(=O)NCSC + hydroxyl radical, [OH] | 4.189
C-H: [CH2]SCNC(=O)OCCO + hydrogen atom, [H] | 4.111
C-H: CS[CH]NC(=O)OCCO + hydrogen atom, [H] | 4.020
N-H: CSC[N]C(=O)OCCO + hydrogen atom, [H] | 4.699
C-H: CSCNC(=O)O[CH]CO + hydrogen atom, [H] | 4.337
C-H: CSCNC(=O)OC[CH]O + hydrogen atom, [H] | 3.951
O-H: CSCNC(=O)OCC[O] + hydrogen atom, [H] | 4.648

## CC(=O)OC1CC1S(C)=O

C-C: methyl radical, [CH3] + CS(=O)C1CC1O[C]=O | 4.135
C-O: acetyl radical, C[C]=O + CS(=O)C1CC1[O] | 3.799
C-O: CC([O])=O + CS(=O)C1[CH]C1 | 4.196
C-S: CC(=O)OC1[CH]C1 + C[S]=O | 2.807
C-S: CC(=O)OC1CC1[S]=O + methyl radical, [CH3] | 2.398
C-H: [CH2]C(=O)OC1CC1S(C)=O + hydrogen atom, [H] | 4.268
C-H: CC(=O)O[C]1CC1S(C)=O + hydrogen atom, [H] | 4.642
C-H: CC(=O)OC1[CH]C1S(C)=O + hydrogen atom, [H] | 4.754
C-H: CC(=O)OC1C[C]1S(C)=O + hydrogen atom, [H] | 4.616
C-H: [CH2]S(=O)C1CC1OC(C)=O + hydrogen atom, [H] | 4.469